**Conformers (computed, isolated molecules, atoms numbered as in the SMILES, hydrogens last, from a machine-learned potential, ±0.1 kcal/mol)**

O=[N+]([O-])/C=C/C=C\C=C/c1ccccc1:

| conformer | shape | ΔE (kcal/mol) |
| --- | --- | --- |
| 1 | O1-N2-C4-C5 -180°; C4-C5-C6-C7 179°; C6-C7-C8-C9 174°; C8-C9-C10-C11 141° | 0.00 |
| 2 | O1-N2-C4-C5 -177°; C4-C5-C6-C7 -164°; C6-C7-C8-C9 48°; C8-C9-C10-C11 -132° | 2.12 |
| 3 | O1-N2-C4-C5 -2°; C4-C5-C6-C7 -33°; C6-C7-C8-C9 169°; C8-C9-C10-C11 147° | 2.71 |

O=[N+]([O-])/C=C/C=C\C=C\c1ccccc1:

| conformer | shape | ΔE (kcal/mol) |
| --- | --- | --- |
| 1 | O1-N2-C4-C5 0°; C4-C5-C6-C7 180°; C6-C7-C8-C9 180°; C8-C9-C10-C11 180° | 0.00 |
| 2 | O1-N2-C4-C5 -1°; C4-C5-C6-C7 -36°; C6-C7-C8-C9 176°; C8-C9-C10-C11 179° | 3.34 |
| 3 | O1-N2-C4-C5 0°; C4-C5-C6-C7 -171°; C6-C7-C8-C9 39°; C8-C9-C10-C11 -171° | 3.42 |

O=[N+]([O-])/C=C/C=C\C=C/c1ccncc1:

| conformer | shape | ΔE (kcal/mol) |
| --- | --- | --- |
| 1 | O1-N2-C4-C5 -1°; C4-C5-C6-C7 179°; C6-C7-C8-C9 -179°; C8-C9-C10-C11 96° | 0.00 |
| 2 | O1-N2-C4-C5 1°; C4-C5-C6-C7 167°; C6-C7-C8-C9 -49°; C8-C9-C10-C11 -46° | 0.71 |
| 3 | O1-N2-C4-C5 -179°; C4-C5-C6-C7 33°; C6-C7-C8-C9 -167°; C8-C9-C10-C11 -146° | 1.15 |